Enthalpies of homolysis of NNc1cncs1 (computed, gas phase, 298.15 K, machine-learned potential, ±1.8 kJ/mol)

| bond | radicals formed | enthalpy of homolysis (kJ/mol) |
| --- | --- | --- |
| C-H | NNc1[c]ncs1 + [H] | 479.4 |
| C-H | NNc1cn[c]s1 + [H] | 463.5 |
| C-N | [NH]N + [c]1cncs1 | 358.5 |
| N-H | [NH]Nc1cncs1 + [H] | 336.8 |
| N-H | N[N]c1cncs1 + [H] | 293.5 |
| N-N | [NH2] + [NH]c1cncs1 | 193.7 |